# Computed reaction energies (isolated molecules, 298.15 K, ±0.6 to 1.1 kcal/mol)

reaction: heat of reaction (kcal/mol) | Gibbs energy of reaction (kcal/mol)
FN1CCNCC1 + ClCl -> FN1CCNCC1Cl + Cl: -29.8 | -29.1
FN1CCNCC1 + ClCl -> FN1CCNC(Cl)C1 + Cl: -32.5 | -32.0
CC(=O)NCOC(=O)c1ccccc1 + O[N+](=O)[O-] -> CC(=O)NCOC(=O)c1ccccc1[N+](=O)[O-] + O: -23.0 | -21.3
CC(=O)NCOC(=O)c1ccccc1 + O -> CC(=O)NCO + O=C(O)c1ccccc1: 3.0 | 1.1
CC(=O)NCOC(=O)c1ccccc1 + O -> CC(=O)O + NCOC(=O)c1ccccc1: 4.4 | 2.5
CC(=O)NCOC(=O)c1ccccc1 + ClCl -> CC(=O)NCOC(=O)c1ccccc1Cl + Cl: -24.2 | -23.4
CC(C)(C)c1ccoc1S(=O)(=O)C1CCCCCC1 + ClCl -> CC(C)(C)c1ccoc1S(=O)(=O)C1CCCC(Cl)CC1 + Cl: -31.5 | -30.7
CC(C)(C)c1ccoc1S(=O)(=O)C1CCCCCC1 + O[N+](=O)[O-] -> CC(C)(C)c1c([N+](=O)[O-])coc1S(=O)(=O)C1CCCCCC1 + O: -19.1 | -17.6
CC(C)(C)c1ccoc1S(=O)(=O)C1CCCCCC1 + ClCl -> CC(C)(C)c1c(Cl)coc1S(=O)(=O)C1CCCCCC1 + Cl: -21.7 | -20.6
CC(C)(C)c1ccoc1S(=O)(=O)C1CCCCCC1 + ClCl -> CC(C)(C)c1ccoc1S(=O)(=O)C1CCCCC(Cl)C1 + Cl: -32.3 | -31.2